Distorted molecules: calculated forces (eV/Å, ±0.009) and positions (Å); atoms in the order of the SMILES, hydrogens last

COC(=O)C[C@@H](Cl)c1ccc(Cl)cc1

Energy above the relaxed shape: 2.136 eV

{"atoms": ["C", "O", "C", "O", "C", "C", "Cl", "C", "C", "C", "C", "Cl", "C", "C", "H", "H", "H", "H", "H", "H", "H", "H", "H", "H"],
 "forces": [[1.651, -3.91, -2.03], [0.281, 0.97, -0.952], [-2.662, -3.282, -5.732], [2.594, 2.369, 5.872], [-0.971, -0.473, 0.877], [-0.545, -1.021, 4.229], [1.104, 0.258, -0.515], [2.48, 3.13, -1.247], [0.381, -4.348, 1.149], [0.564, -0.184, 0.579], [-3.14, -0.128, -2.913], [0.123, 0.515, 0.072], [2.632, -0.863, 2.065], [-0.024, -0.752, 2.065], [-0.631, 2.857, 1.074], [-0.542, 0.322, 0.711], [-0.462, 0.195, 0.044], [0.455, -0.047, -0.25], [0.181, 1.109, -0.295], [-1.704, 0.764, -2.461], [-0.917, 0.559, -0.969], [0.425, 0.823, 0.318], [-0.846, 0.882, -0.946], [-0.431, 0.253, -0.741]],
 "positions": [[-3.059, 0.746, 2.006], [-1.719, 1.23, 1.778], [-1.346, 1.39, 0.513], [-2.021, 0.931, -0.57], [0.012, 1.99, 0.252], [0.713, 1.443, -1.016], [2.123, 2.429, -1.187], [0.908, -0.051, -0.778], [0.335, -0.895, -1.67], [0.64, -2.292, -1.519], [1.63, -2.718, -0.535], [1.879, -4.427, -0.325], [2.238, -1.761, 0.192], [1.989, -0.417, -0.01], [-3.032, -0.38, 1.52], [-3.089, 0.615, 3.06], [-3.772, 1.373, 1.514], [0.578, 1.853, 1.173], [-0.205, 3.03, 0.188], [0.098, 1.52, -1.816], [-0.444, -0.618, -2.306], [0.124, -3.088, -2.095], [2.992, -2.14, 0.949], [2.544, 0.23, 0.68]]}

FC(F)(F)OCCC[SiH3]

Energy above the relaxed shape: 4.868 eV

{"atoms": ["F", "C", "F", "F", "O", "C", "C", "C", "Si", "H", "H", "H", "H", "H", "H", "H", "H", "H"],
 "forces": [[-0.506, -2.323, 0.615], [-3.022, -13.647, -8.766], [4.351, 12.777, 6.755], [0.73, 0.766, -0.171], [-1.645, 3.799, 1.27], [-9.519, 5.365, 6.615], [9.914, -5.271, -9.815], [-0.776, 3.943, 3.055], [0.481, 6.651, -0.729], [1.108, -0.006, 0.461], [-0.135, -1.856, -0.686], [-0.883, -1.407, 1.663], [-0.342, 1.323, 0.746], [-0.062, -2.359, -1.899], [-0.354, -1.206, 0.795], [2.397, -0.459, 2.143], [-0.186, -0.657, 0.269], [-1.55, -5.433, -2.319]],
 "positions": [[-2.765, -0.536, 2.491], [-2.401, 0.425, 1.657], [-2.154, 1.293, 2.331], [-3.532, 0.633, 0.904], [-1.395, -0.23, 0.81], [-0.92, 0.737, -0.299], [0.001, 0.054, -0.859], [1.304, -0.318, -0.172], [2.632, -1.247, -0.979], [-1.854, 0.895, -0.916], [-0.651, 1.769, 0.178], [0.378, 0.729, -1.8], [-0.31, -0.911, -1.39], [1.659, 0.738, 0.395], [1.038, -0.754, 0.761], [3.641, -1.282, -0.089], [3.125, -0.295, -2.07], [2.363, -2.371, -1.503]]}

O=C(CCO)SCc1cccs1

Energy above the relaxed shape: 7.315 eV

{"atoms": ["O", "C", "C", "C", "O", "S", "C", "C", "C", "C", "C", "S", "H", "H", "H", "H", "H", "H", "H", "H", "H", "H"],
 "forces": [[-4.333, -0.014, -2.551], [4.96, 1.137, -0.589], [1.343, 2.879, 2.294], [1.069, -1.018, 4.348], [-7.985, 0.43, -2.021], [5.437, 1.174, 0.772], [-1.101, -5.142, -5.255], [0.071, 4.602, -4.332], [4.593, -11.281, 15.189], [1.207, 1.852, 0.657], [-1.446, 3.439, -0.312], [0.747, -4.525, 1.095], [-1.275, -2.57, -2.043], [0.991, -1.338, 0.73], [-0.526, -1.239, -0.978], [0.921, -0.194, 0.585], [4.797, 2.099, -0.468], [-1.743, 1.762, -1.192], [-2.476, 0.481, 4.917], [-5.343, 9.217, -9.76], [-0.141, -1.175, -1.123], [0.233, -0.575, 0.035]],
 "positions": [[-0.397, 1.305, -0.554], [0.476, 1.241, 0.219], [1.841, 1.793, -0.327], [2.197, 1.922, -1.89], [1.539, 2.886, -2.47], [0.331, 0.557, 1.803], [-1.279, 0.269, 1.803], [-1.488, -1.242, 1.18], [-1.535, -1.597, -0.287], [-1.599, -3.077, -0.212], [-1.214, -3.727, 0.977], [-1.212, -2.398, 2.225], [2.121, 2.872, 0.309], [2.65, 1.255, 0.076], [2.178, 0.934, -2.263], [3.215, 2.257, -1.989], [0.23, 2.4, -2.347], [-1.656, 0.883, 1.073], [-1.594, 0.342, 2.717], [-1.885, -1.021, -0.832], [-1.934, -3.564, -1.072], [-1.477, -4.709, 1.29]]}

O=[N+]([O-])CCO[N+](=O)[O-]

Energy above the relaxed shape: 0.375 eV

{"atoms": ["O", "N", "O", "C", "C", "O", "N", "O", "O", "H", "H", "H", "H"],
 "forces": [[0.864, 0.245, 0.478], [-1.004, -0.049, -1.625], [0.02, -0.101, 0.645], [-0.096, 0.531, 1.936], [-0.324, -0.483, -0.074], [-0.044, 0.428, 0.03], [-0.926, 6.036, -3.584], [-0.068, -3.471, 0.494], [1.11, -2.342, 3.135], [0.114, -0.641, -0.231], [-0.095, -0.119, -0.461], [0.672, 0.011, -0.612], [-0.223, -0.044, -0.132]],
 "positions": [[2.109, -0.122, -1.628], [0.996, -0.562, -1.488], [0.217, -0.747, -2.429], [0.517, -0.917, -0.151], [-0.867, -0.363, 0.152], [-0.896, 1.049, 0.108], [-0.409, 1.641, 1.293], [-0.4, 2.906, 1.183], [-0.068, 0.966, 2.156], [0.462, -1.983, -0.069], [1.242, -0.549, 0.587], [-1.311, -0.718, 1.107], [-1.525, -0.64, -0.66]]}